Distorted molecules, calculated positions (Å), displacements from the relaxed shape (Å), forces (eV/Å, ±0.009) and work on the way back, half of force times distance (eV). Atoms in the order of the SMILES, hydrogens last

C[S@@](=O)CC(=O)/C=C(\O)c1ccc(F)cc1:

Positions:
C1 -3.436 -1.786 0.530
S2 -3.732 -0.098 0.333
O3 -2.905 0.600 1.337
C4 -3.124 0.179 -1.266
C5 -1.708 -0.340 -1.420
O6 -1.491 -1.286 -2.169
C7 -0.641 0.250 -0.674
C8 0.648 -0.280 -0.723
O9 0.917 -1.265 -1.519
C10 1.754 0.311 0.019
C11 1.488 1.081 1.157
C12 2.569 1.666 1.921
C13 3.862 1.284 1.441
F14 4.907 1.691 2.168
C15 4.168 0.527 0.338
C16 3.147 -0.054 -0.218
H17 -2.270 -2.016 0.507
H18 -3.839 -2.403 -0.226
H19 -3.778 -2.127 1.471
H20 -3.121 1.224 -1.469
H21 -3.731 -0.305 -2.012
H22 -0.935 1.138 -0.043
H23 0.141 -1.470 -1.980
H24 0.525 1.387 1.448
H25 2.444 2.236 2.728
H26 5.109 0.313 0.095
H27 3.206 -0.695 -1.265

Displacements:
C1 -0.066 0.031 0.030
S2 0.062 -0.019 -0.021
O3 0.041 -0.054 0.014
C4 -0.029 -0.012 0.048
C5 -0.008 0.008 0.052
O6 0.025 0.038 0.052
C7 0.014 -0.015 0.036
C8 0.028 -0.048 0.038
O9 -0.020 -0.016 0.032
C10 0.014 0.010 -0.006
C11 -0.029 -0.040 0.021
C12 -0.016 0.038 0.060
C13 -0.008 -0.019 -0.020
F14 0.003 -0.103 0.009
C15 0.042 0.040 -0.037
C16 0.097 -0.035 0.123
H17 0.018 -0.091 0.004
H18 -0.025 -0.034 0.101
H19 0.006 0.026 0.024
H20 0.006 -0.050 -0.036
H21 0.033 -0.016 0.015
H22 -0.036 0.046 0.023
H23 0.046 0.040 0.033
H24 0.015 0.038 -0.004
H25 0.009 -0.020 0.002
H26 -0.036 0.054 -0.008
H27 -0.011 -0.035 -0.074

Forces:
C1 4.032 -1.403 -0.256
S2 -2.304 0.984 1.550
O3 0.454 0.210 -0.010
C4 1.852 -0.597 -1.198
C5 0.571 0.438 0.252
O6 -0.363 -1.117 -0.970
C7 -0.156 1.327 1.112
C8 -1.480 1.843 0.264
O9 3.421 -0.352 0.917
C10 1.646 -0.663 1.776
C11 2.354 1.383 0.398
C12 1.161 -4.397 -5.582
C13 -1.169 1.744 2.293
F14 0.395 0.414 0.221
C15 -1.054 1.319 2.648
C16 -5.648 -2.720 -6.671
H17 -2.193 0.665 0.108
H18 -0.759 -0.404 -1.035
H19 -0.518 0.065 0.984
H20 -0.232 0.952 0.201
H21 -0.409 -0.320 -0.047
H22 0.786 -1.282 -0.712
H23 -2.711 -0.874 -1.573
H24 -1.206 -0.074 0.162
H25 -0.433 2.056 2.977
H26 3.592 -0.612 -0.821
H27 0.369 1.418 3.012

Work:
C1 0.159
S2 0.097
O3 -0.004
C4 0.052
C5 -0.006
O6 0.051
C7 -0.009
C8 0.060
O9 0.017
C10 -0.003
C11 0.058
C12 0.260
C13 0.035
F14 0.020
C15 0.045
C16 0.637
H17 0.050
H18 0.036
H19 -0.011
H20 0.028
H21 0.005
H22 0.052
H23 0.106
H24 0.011
H25 0.020
H26 0.078
H27 0.138

Sum of the work: 1.979 eV. Energy above the relaxed shape: 1.984 eV

CP(C)CC(=O)/N=C/OC(F)(F)F:

Positions:
C1 -0.709 -1.288 1.457
P2 -2.232 -0.647 0.678
C3 -2.491 -1.922 -0.647
C4 -1.617 0.769 -0.356
C5 -0.372 0.433 -1.028
O6 -0.338 -0.131 -2.127
N7 0.806 0.847 -0.358
C8 1.774 1.268 -1.059
O9 2.969 1.634 -0.514
C10 3.193 1.498 0.814
F11 4.464 1.923 1.031
F12 3.096 0.211 1.259
F13 2.402 2.243 1.550
H14 -0.992 -2.156 2.071
H15 0.083 -1.599 0.729
H16 -0.321 -0.524 2.108
H17 -1.588 -2.051 -1.233
H18 -3.299 -1.637 -1.249
H19 -2.704 -2.904 -0.192
H20 -2.428 1.002 -1.069
H21 -1.473 1.614 0.316
H22 1.763 1.411 -2.062

Displacements:
C1 -0.002 0.008 0.012
P2 0.022 0.024 -0.001
C3 -0.024 0.002 -0.006
C4 0.007 0.000 -0.023
C5 -0.013 -0.032 0.031
O6 -0.039 -0.017 -0.007
N7 -0.003 0.012 -0.030
C8 0.020 -0.005 -0.027
O9 0.006 -0.005 0.016
C10 -0.009 0.007 0.001
F11 0.020 0.032 0.020
F12 0.003 -0.023 0.057
F13 0.006 0.003 0.005
H14 -0.026 0.013 0.027
H15 0.033 -0.016 0.014
H16 -0.034 0.018 0.001
H17 -0.009 -0.012 0.030
H18 0.010 0.011 0.026
H19 -0.002 -0.027 -0.026
H20 -0.019 0.004 -0.017
H21 0.014 0.006 -0.030
H22 0.025 -0.012 0.045

Forces:
C1 0.436 -0.642 -0.640
P2 -0.648 -0.594 -0.040
C3 1.293 -0.558 1.425
C4 -0.785 0.326 0.492
C5 0.679 -0.019 -2.791
O6 0.189 0.380 1.456
N7 0.566 -0.083 0.175
C8 -0.881 -0.686 3.461
O9 0.026 -0.156 -0.384
C10 1.185 -0.685 1.182
F11 -1.234 -0.635 -0.340
F12 0.165 1.434 -0.742
F13 -0.225 0.041 0.009
H14 0.086 0.235 -0.201
H15 -0.619 0.247 0.610
H16 0.294 0.225 0.267
H17 0.075 0.110 -0.293
H18 -1.119 0.358 -0.946
H19 -0.085 0.472 0.032
H20 0.518 -0.189 0.225
H21 -0.044 -0.003 0.041
H22 0.132 0.421 -2.999

Work:
C1 0.007
P2 0.014
C3 0.020
C4 0.008
C5 0.047
O6 0.012
N7 0.004
C8 0.054
O9 0.003
C10 0.007
F11 0.026
F12 0.037
F13 0.001
H14 0.002
H15 0.008
H16 0.003
H17 0.005
H18 0.016
H19 0.007
H20 0.007
H21 0.001
H22 0.068

Sum of the work: 0.358 eV. Energy above the relaxed shape: 0.350 eV

CC(=O)C/C(C)=C\S(C)(=O)=O:

Positions:
C1 -2.752 0.855 0.137
C2 -1.494 0.432 -0.457
O3 -1.377 -0.610 -1.089
C4 -0.286 1.352 -0.281
C5 1.076 0.635 -0.598
C6 1.781 1.199 -1.683
C7 1.604 -0.322 0.129
S8 0.851 -1.063 1.528
C9 0.272 -2.626 0.895
O10 1.834 -1.320 2.568
O11 -0.303 -0.294 1.958
H12 -3.608 0.228 -0.217
H13 -2.680 0.785 1.155
H14 -2.881 1.905 -0.172
H15 -0.370 1.772 0.685
H16 -0.438 2.130 -1.048
H17 2.068 2.283 -1.639
H18 2.774 0.784 -1.902
H19 1.227 1.096 -2.715
H20 2.525 -0.738 -0.070
H21 -0.458 -2.439 0.052
H22 1.041 -3.112 0.567
H23 -0.247 -3.096 1.822

Displacements:
C1 0.016 -0.031 0.021
C2 -0.016 0.019 0.032
O3 0.010 0.017 0.014
C4 0.003 0.009 0.017
C5 0.030 -0.061 -0.046
C6 -0.033 -0.034 0.037
C7 0.044 -0.019 -0.046
S8 0.039 0.000 -0.036
C9 0.030 -0.021 -0.032
O10 -0.020 0.011 0.057
O11 0.037 0.011 -0.014
H12 -0.018 -0.036 0.006
H13 -0.009 -0.031 -0.045
H14 0.071 -0.025 -0.038
H15 -0.029 0.013 -0.020
H16 -0.010 -0.042 -0.050
H17 0.078 -0.019 -0.044
H18 0.004 0.052 -0.055
H19 0.002 -0.011 -0.085
H20 -0.006 -0.017 -0.017
H21 0.025 -0.027 -0.089
H22 -0.054 0.054 0.010
H23 -0.033 0.026 0.053

Forces:
C1 -1.745 0.535 -2.679
C2 1.587 -1.653 -0.914
O3 -0.168 0.479 0.202
C4 0.242 -1.172 -1.731
C5 -2.823 1.411 1.962
C6 1.950 1.670 -5.022
C7 -1.329 -0.378 1.450
S8 -0.653 0.054 1.729
C9 -5.863 2.887 2.474
O10 -0.305 0.035 -1.375
O11 0.426 -0.305 -0.677
H12 0.837 0.595 0.207
H13 0.180 0.038 2.669
H14 -0.354 -0.264 0.390
H15 0.374 0.536 0.963
H16 0.208 -0.038 0.366
H17 -0.937 -0.641 0.463
H18 -0.323 -0.533 0.364
H19 0.621 0.182 1.969
H20 1.906 -0.776 -0.525
H21 0.705 -0.081 1.122
H22 4.509 -3.187 -1.675
H23 0.952 0.605 -1.729

Work:
C1 0.050
C2 0.043
O3 -0.005
C4 0.020
C5 0.131
C6 0.153
C7 0.059
S8 0.044
C9 0.158
O10 0.036
O11 -0.011
H12 0.018
H13 0.061
H14 0.017
H15 0.012
H16 0.009
H17 0.041
H18 0.025
H19 0.084
H20 -0.005
H21 0.040
H22 0.216
H23 0.054

Sum of the work: 1.248 eV. Energy above the relaxed shape: 1.201 eV